Calculated electron affinities of radicals (gas phase, 298.15 K, ±3 kJ/mol)

radical: anion | electron affinity (kJ/mol)
- [CH2]S(=O)(=O)c1cccc(C(=O)OCBr)c1: [CH2-]S(=O)(=O)c1cccc(C(=O)OCBr)c1 | 245.6